Calculated proton affinities (gas phase, 298.15 K, from a machine-learned potential, ±0.7 kcal/mol)

Cc1ccc2nc(Br)[nH]c2c1:

ion formed	atom	proton affinity (kcal/mol)
Cc1ccc2[nH+]c(Br)[nH]c2c1	N	225.5

O=C(Cc1ccncn1)c1ccncc1COC1([N+](=O)[O-])CCC1:

ion formed	atom	proton affinity (kcal/mol)
O=C(Cc1ccnc[nH+]1)c1ccncc1COC1([N+](=O)[O-])CCC1	N	227.6
O=C(Cc1ccncn1)c1cc[nH+]cc1COC1([N+](=O)[O-])CCC1	N	225.4
O=C(Cc1cc[nH+]cn1)c1ccncc1COC1([N+](=O)[O-])CCC1	N	222.5

CC(C)c1ccc2nc(-c3ccccc3)[nH]c2c1:

ion formed	atom	proton affinity (kcal/mol)
CC(C)c1ccc2[nH+]c(-c3ccccc3)[nH]c2c1	N	236.0